## Bond dissociation enthalpy by substituent, calculated (isolated molecules, 298.15 K, machine-learned potential, ±0.019 eV)

| substituent | molecule | product | bond dissociation enthalpy (eV) |
| --- | --- | --- | --- |
| chloro | CCCCCCl | CCCC[CH]Cl + [H] | 4.229 |
| methoxycarbonyl | CCCCCC(=O)OC | CCCC[CH]C(=O)OC + [H] | 4.068 |
| benzyl | CCCCCCc1ccccc1 | CCCC[CH]Cc1ccccc1 + [H] | 4.302 |
| carboxy | CCCCCC(=O)O | CCCC[CH]C(=O)O + [H] | 4.095 |
| ethyl | CCCCCCC | CC[CH]CCCC + [H] | 4.289 |
| methoxy | CCCCCOC | CCCC[CH]OC + [H] | 4.127 |
| methylthio | CCCCCSC | CCCC[CH]SC + [H] | 4.016 |
| hydroxy | CCCCCO | CCCC[CH]O + [H] | 4.113 |
| phenyl | CCCCCc1ccccc1 | CCCC[CH]c1ccccc1 + [H] | 3.815 |
| methylsulfonyl | CCCCCS(C)(=O)=O | CCCC[CH]S(C)(=O)=O + [H] | 4.370 |
| cyano | CCCCCC#N | CCCC[CH]C#N + [H] | 4.024 |
| mercapto | CCCCCS | CCCC[CH]S + [H] | 4.069 |

| substituent | molecule | product | bond dissociation enthalpy (eV) |
| --- | --- | --- | --- |
| vinyl | C=CCC(Cl)CCO | C=CC[C](Cl)CCO + [H] | 4.194 |
| isopropyl | CC(C)CC(Cl)CCO | CC(C)C[C](Cl)CCO + [H] | 4.146 |
| dimethylamino | CN(C)CC(Cl)CCO | CN(C)C[C](Cl)CCO + [H] | 4.158 |
| hydroxy | OCCC(Cl)CO | OCC[C](Cl)CO + [H] | 4.190 |
| 2-thienyl | OCCC(Cl)Cc1cccs1 | OCC[C](Cl)Cc1cccs1 + [H] | 4.211 |
| 4-chlorophenyl | OCCC(Cl)Cc1ccc(Cl)cc1 | OCC[C](Cl)Cc1ccc(Cl)cc1 + [H] | 4.211 |
| H | CC(Cl)CCO | C[C](Cl)CCO + [H] | 4.185 |
| methoxymethyl | COCCC(Cl)CCO | COCC[C](Cl)CCO + [H] | 4.036 |